## Conformers, calculated (isolated molecules, atoms numbered as in the SMILES, hydrogens last, machine-learned potential, ±0.4 kJ/mol)

### CC(=O)Oc1ccc2cc[nH]c2c1

conformer: shape, energy above the lowest (kJ/mol)
1: C1-C2-O4-C5 -179°; C2-O4-C5-C6 129°, 0.0
2: C1-C2-O4-C5 -1°; C2-O4-C5-C6 91°, 13.8

### CC(=O)[C@@]1(C#N)NCOC[C@@H]1CC(=O)c1ccncc1

1: C1-C2-C4-C5 -38°; C10-C11-C12-C13 63°; C11-C12-C13-O14 -100°; C12-C13-C15-C16 -179°; C2 on C4 equatorial; C5 on C4 axial; C12 on C11 equatorial, 0.0
2: C1-C2-C4-C5 -43°; C10-C11-C12-C13 74°; C11-C12-C13-O14 2°; C12-C13-C15-C16 3°; C2 on C4 equatorial; C5 on C4 axial; C12 on C11 equatorial, 0.7
3: C1-C2-C4-C5 6°; C10-C11-C12-C13 73°; C11-C12-C13-O14 3°; C12-C13-C15-C16 -176°; C2 on C4 equatorial; C5 on C4 axial; C12 on C11 equatorial, 1.5
4: C1-C2-C4-C5 -153°; C10-C11-C12-C13 149°; C11-C12-C13-O14 -9°; C12-C13-C15-C16 -1°; C2 on C4 equatorial; C5 on C4 axial; C12 on C11 equatorial, 4.8

### CC(=O)[C@@]1(C#N)NCOC[C@H]1CC(=O)c1ccncc1

1: C1-C2-C4-C5 67°; C10-C11-C12-C13 -78°; C11-C12-C13-O14 -4°; C12-C13-C15-C16 179°; C2 on C4 equatorial; C5 on C4 axial; C12 on C11 axial, 0.0
2: C1-C2-C4-C5 -83°; C10-C11-C12-C13 -74°; C11-C12-C13-O14 -3°; C12-C13-C15-C16 -1°; C2 on C4 equatorial; C5 on C4 axial; C12 on C11 axial, 8.9
3: C1-C2-C4-C5 65°; C10-C11-C12-C13 -85°; C11-C12-C13-O14 73°; C12-C13-C15-C16 -24°; C2 on C4 equatorial; C5 on C4 axial; C12 on C11 axial, 12.9
4: C1-C2-C4-C5 2°; C10-C11-C12-C13 -169°; C11-C12-C13-O14 -2°; C12-C13-C15-C16 4°, 19.3

### CS(=O)(=O)[C@@H]1C(=O)OC[C@@H]1c1ccc(N)cc1

1: C1-S2-C5-C6 -59°; C9-C10-C11-C12 -40°; C13-C14-N15-H27 -156°, 0.0
2: C1-S2-C5-C6 46°; C9-C10-C11-C12 -32°; C13-C14-N15-H27 158°, 0.6
3: C1-S2-C5-C6 -59°; C9-C10-C11-C12 140°; C13-C14-N15-H27 -157°, 1.2
4: C1-S2-C5-C6 -66°; C9-C10-C11-C12 -35°; C13-C14-N15-H27 -157°, 5.0

### C=CO[C@@H](/C=C/C1CCC1)CO

1: C1-C2-O3-C4 -2°; C2-O3-C4-C5 77°; O3-C4-C5-C6 -136°; C5-C6-C7-C8 129°; O3-C4-C11-O12 59°, 0.0
2: C1-C2-O3-C4 -175°; C2-O3-C4-C5 71°; O3-C4-C5-C6 -124°; C5-C6-C7-C8 128°; O3-C4-C11-O12 58°, 3.1
3: C1-C2-O3-C4 -170°; C2-O3-C4-C5 71°; O3-C4-C5-C6 -123°; C5-C6-C7-C8 129°; O3-C4-C11-O12 59°, 3.2
4: C1-C2-O3-C4 -172°; C2-O3-C4-C5 76°; O3-C4-C5-C6 9°; C5-C6-C7-C8 -129°; O3-C4-C11-O12 62°, 3.2

### CN(C)CNC(=O)OCCl

1: C1-N2-C4-N5 70°; N2-C4-N5-C6 -103°; C4-N5-C6-O7 -9°; N5-C6-O8-C9 -173°; C6-O8-C9-Cl10 84°, 0.0
2: C1-N2-C4-N5 -69°; N2-C4-N5-C6 103°; C4-N5-C6-O7 -173°; N5-C6-O8-C9 172°; C6-O8-C9-Cl10 -86°, 9.1
3: C1-N2-C4-N5 -70°; N2-C4-N5-C6 105°; C4-N5-C6-O7 9°; N5-C6-O8-C9 -178°; C6-O8-C9-Cl10 -178°, 9.9
4: C1-N2-C4-N5 -170°; N2-C4-N5-C6 75°; C4-N5-C6-O7 -169°; N5-C6-O8-C9 175°; C6-O8-C9-Cl10 -87°, 11.5
5: C1-N2-C4-N5 62°; N2-C4-N5-C6 93°; C4-N5-C6-O7 -173°; N5-C6-O8-C9 -180°; C6-O8-C9-Cl10 178°, 12.8